# Calculated isomers (gas phase, 298.15 K, ±0.3 kcal/mol)

## C15H18N4

isomer	enthalpy above the lowest of these (kcal/mol)
CCCCc1ccnnc1/N=C/c1ccc(N)cc1	0.0
CCCCc1ccnnc1/N=C\c1ccc(N)cc1	5.1

## C13H15N3S2

isomer	enthalpy above the lowest of these (kcal/mol)
C(=N\c1cscn1)/N1CCCCCc2sccc21	0.0
C(=N/c1cscn1)/N1CCCCCc2sccc21	6.1